**Calculated heats of reaction (isolated molecules, 298.15 K, from a machine-learned potential, ±0.02 eV)**

{"reaction": "OCn1cccn1 + ClCl (chlorine) = OCn1ccc(Cl)n1 + Cl (hydrogen chloride)", "type": "chlorination of the aromatic ring", "delta_h_ev": -1.198, "gibbs_energy_of_reaction_ev": -1.178, "log10_k": 19.9}
{"reaction": "OCn1cccn1 + O[N+](=O)[O-] (nitric acid) = O=[N+]([O-])c1ccn(CO)n1 + O (water)", "type": "nitration of the aromatic ring with nitric acid", "delta_h_ev": -1.147, "gibbs_energy_of_reaction_ev": -1.094, "log10_k": 18.5}
{"reaction": "OCn1cccn1 + ClCl (chlorine) = OC(Cl)n1cccn1 + Cl (hydrogen chloride)", "type": "chlorination of a saturated carbon", "delta_h_ev": -1.338, "gibbs_energy_of_reaction_ev": -1.300, "log10_k": 22.0}
{"reaction": "OCn1cccn1 + O[N+](=O)[O-] (nitric acid) = O=[N+]([O-])c1cnn(CO)c1 + O (water)", "type": "nitration of the aromatic ring with nitric acid", "delta_h_ev": -1.195, "gibbs_energy_of_reaction_ev": -1.140, "log10_k": 19.3}
{"reaction": "OCn1cccn1 + ClCl (chlorine) = OCn1nccc1Cl + Cl (hydrogen chloride)", "type": "chlorination of the aromatic ring", "delta_h_ev": -1.129, "gibbs_energy_of_reaction_ev": -1.108, "log10_k": 18.7}
{"reaction": "OCn1cccn1 = O=Cn1cccn1 + [H][H] (hydrogen)", "type": "loss of hydrogen from the alcohol", "delta_h_ev": 0.477, "gibbs_energy_of_reaction_ev": 0.124, "log10_k": -2.1}